# Reaction enthalpies from bond strengths (computed, gas phase, 298.15 K, bond dissociation enthalpies in kJ/mol, from a machine-learned potential, ±2 kJ/mol)

O=CCNC(=O)OCC=O + OO -> O=CCNC(=O)O + O=CCOO
Broken: C-O in O=CCNC(=O)OCC=O 417.6, O-O in OO 209.5
Formed: C-O in O=CCNC(=O)O 458.6, O-O in O=CCOO 190.4
ΔH = 627.1 - 649.0 = -21.9 kJ/mol